## Reaction enthalpies from bond strengths, calculated (gas phase, 298.15 K, bond dissociation enthalpies in kcal/mol, from a machine-learned potential, ±0.6 kcal/mol)

N#CCC(=O)CC(N)=O + ClCl → NC(=O)CCl + N#CCC(=O)Cl: ΔH -22.3 kcal/mol
  broken: C-C in N#CCC(=O)CC(N)=O 83.2, Cl-Cl in ClCl 57.8
  formed: C-Cl in NC(=O)CCl 80.2, C-Cl in N#CCC(=O)Cl 83.1

COC(=O)c1ccc2nc(N(C)C)[nH]c2c1 + Cl → CCl + CN(C)c1nc2ccc(C(=O)O)cc2[nH]1: ΔH -2.8 kcal/mol
  broken: C-O in COC(=O)c1ccc2nc(N(C)C)[nH]c2c1 86.5, Cl-H in Cl 103.0
  formed: C-Cl in CCl 83.6, O-H in CN(C)c1nc2ccc(C(=O)O)cc2[nH]1 108.7